Reaction enthalpies from bond strengths (computed, isolated molecules, 298.15 K, bond dissociation enthalpies in kJ/mol, machine-learned potential, ±3 kJ/mol)

O=C(Cc1ccco1)Oc1ccccc1 + water, O → O=C(Cc1ccco1)OO + benzene, c1ccccc1: ΔH 254.4 kJ/mol
  broken: O-C in O=C(Cc1ccco1)Oc1ccccc1 418.8, O-H in water, O 496.4
  formed: O-O in O=C(Cc1ccco1)OO 189.8, C-H in benzene, c1ccccc1 471.0